# Conformers (computed, isolated molecules, atoms numbered as in the SMILES, hydrogens last, from a machine-learned potential, ±0.4 kJ/mol)

## C[S@@](=O)[C@H](Cl)COC(F)(F)F

conformer: shape, ΔE (kJ/mol)
- 1: C1-S2-C4-Cl5 -54°; S2-C4-C6-O7 -61°; C4-C6-O7-C8 -98°; C6-O7-C8-F9 176°, 0.0
- 2: C1-S2-C4-Cl5 68°; S2-C4-C6-O7 -162°; C4-C6-O7-C8 -180°; C6-O7-C8-F9 -60°, 0.0
- 3: C1-S2-C4-Cl5 64°; S2-C4-C6-O7 76°; C4-C6-O7-C8 175°; C6-O7-C8-F9 -180°, 0.1
- 4: C1-S2-C4-Cl5 -55°; S2-C4-C6-O7 -65°; C4-C6-O7-C8 175°; C6-O7-C8-F9 -60°, 0.1
- 5: C1-S2-C4-Cl5 68°; S2-C4-C6-O7 -166°; C4-C6-O7-C8 98°; C6-O7-C8-F9 -178°, 2.5

## O=CCC(=O)SCc1ccncc1

- 1: O1-C2-C3-C4 1°; C2-C3-C4-O5 82°; C3-C4-S6-C7 171°; C4-S6-C7-C8 -99°; S6-C7-C8-C9 54°, 0.0
- 2: O1-C2-C3-C4 -142°; C2-C3-C4-O5 29°; C3-C4-S6-C7 -175°; C4-S6-C7-C8 85°; S6-C7-C8-C9 81°, 0.2
- 3: O1-C2-C3-C4 133°; C2-C3-C4-O5 59°; C3-C4-S6-C7 178°; C4-S6-C7-C8 178°; S6-C7-C8-C9 95°, 1.1
- 4: O1-C2-C3-C4 137°; C2-C3-C4-O5 52°; C3-C4-S6-C7 179°; C4-S6-C7-C8 171°; S6-C7-C8-C9 -91°, 1.2
- 5: O1-C2-C3-C4 -138°; C2-C3-C4-O5 -55°; C3-C4-S6-C7 -180°; C4-S6-C7-C8 -160°; S6-C7-C8-C9 76°, 1.4

## CC/N=C/C=C\N(C)C

- 1: C1-C2-N3-C4 -120°; N3-C4-C5-C6 177°; C5-C6-N7-C8 5°, 0.0
- 2: C1-C2-N3-C4 -117°; N3-C4-C5-C6 -177°; C5-C6-N7-C8 -154°, 0.1
- 3: C1-C2-N3-C4 121°; N3-C4-C5-C6 174°; C5-C6-N7-C8 170°, 6.3
- 4: C1-C2-N3-C4 -119°; N3-C4-C5-C6 173°; C5-C6-N7-C8 171°, 6.3

## CC/N=C\C=C\N(C)C

- 1: C1-C2-N3-C4 -179°; N3-C4-C5-C6 -180°; C5-C6-N7-C8 -8°, 0.0
- 2: C1-C2-N3-C4 -88°; N3-C4-C5-C6 -179°; C5-C6-N7-C8 154°, 1.2
- 3: C1-C2-N3-C4 153°; N3-C4-C5-C6 29°; C5-C6-N7-C8 -6°, 17.6
- 4: C1-C2-N3-C4 105°; N3-C4-C5-C6 -35°; C5-C6-N7-C8 150°, 19.5

## C[Si](C)(C)[C@@H]1C[N@@]1CCl

- 1: C1-Si2-C5-C6 -102°; C6-N7-C8-Cl9 36°, 0.0
- 2: C1-Si2-C5-C6 139°; C6-N7-C8-Cl9 152°, 9.4
- 3: C1-Si2-C5-C6 19°; C6-N7-C8-Cl9 -86°, 10.7

## C[Si](C)(C)[C@@H]1C[N@]1CCl

- 1: C1-Si2-C5-C6 40°; C6-N7-C8-Cl9 -149°, 0.0
- 2: C1-Si2-C5-C6 129°; C6-N7-C8-Cl9 85°, 1.8